Geometry (calculated, isolated molecules, Å, at the energy minimum)

23
C10H11NS
H -2.85 -3.39 0.17
H -2.68 -0.19 2.76
H -4.28 -0.84 2.40
C -0.85 0.04 0.47
C 4.29 1.20 -1.79
N 1.01 1.40 -0.12
C 3.17 0.61 -1.13
C -3.37 -0.45 1.96
H 5.14 0.64 -2.13
H -4.23 -2.96 1.33
C -3.31 -2.67 0.84
H -3.61 0.46 1.42
C -2.75 -1.47 1.04
H 4.85 3.23 -2.39
H 3.09 -0.44 -0.89
H -1.10 -1.89 -0.29
H 0.74 -0.51 -0.90
S 2.70 3.13 -1.25
C -1.51 -1.13 0.36
H -1.21 0.84 1.11
C 4.16 2.55 -1.93
C 0.38 0.29 -0.24
C 2.22 1.54 -0.79

Structure: C=C(C)/C=C/C=N/c1cccs1

23
C10H11NS
C -0.45 0.20 1.10
C -2.11 -2.36 0.35
H 1.12 -2.04 -1.00
C -0.69 -3.78 -1.09
H 0.22 -4.00 -1.63
C 0.77 2.50 -0.51
H -2.53 -1.39 0.07
C -0.83 -2.64 -0.39
H -1.94 -2.34 1.43
H -2.84 -3.13 0.13
N -0.40 1.44 1.45
S 1.24 3.52 1.80
C 0.48 2.32 0.82
H -1.49 -4.51 -1.14
H 2.64 5.08 0.56
C 1.98 4.24 0.43
H -1.21 -0.38 1.61
H 1.98 3.92 -1.70
H 0.35 1.89 -1.30
C 0.29 -1.70 -0.40
C 0.44 -0.49 0.18
H 1.36 0.04 -0.04
C 1.63 3.61 -0.73

Structure: C=C(C)/C=C\C=N/c1cccs1

19
C7H9F2N
F 3.18 -0.78 -2.58
C 2.37 0.89 -1.18
C 1.19 1.24 -0.66
C 2.90 -0.49 -1.28
H -3.22 -0.21 -0.61
H -0.41 -0.91 2.35
H 0.40 -0.74 -0.06
F 4.08 -0.58 -0.60
H 3.03 1.65 -1.58
N -0.89 0.80 0.38
C 0.20 0.33 -0.08
H -3.55 1.03 0.59
H -3.86 -0.67 0.98
C -1.79 -0.10 0.98
H 0.90 2.28 -0.64
H -2.15 -1.55 2.46
H 2.24 -1.27 -0.90
C -1.42 -0.92 1.98
C -3.19 0.01 0.46

Structure: C=C(C)/N=C/C=C\C(F)F

19
C7H9F2N
H 0.61 -1.86 3.25
F -1.36 3.31 -2.24
C 0.87 -1.25 1.22
C -0.86 2.06 -2.42
H -2.50 1.08 -1.41
H 0.44 -0.12 2.98
F -1.28 1.65 -3.65
H 0.01 -3.16 1.31
H 0.22 2.13 -2.45
C -1.42 1.15 -1.39
C 0.36 -2.36 0.68
C 0.99 -1.02 2.69
H 1.29 1.23 -0.92
N 1.45 -0.23 0.44
H 2.04 -0.85 2.95
C 0.75 0.49 -0.34
C -0.71 0.45 -0.49
H 0.32 -2.49 -0.40
H -1.24 -0.20 0.19

Structure: C=C(C)/N=C\C=C/C(F)F